Deprotonation enthalpies of N#CC(N)(C#N)Cc1ccccc1, calculated (gas phase, 298.15 K, machine-learned potential, ±0.02 eV):

{"ion_formed": "N#CC([NH-])(C#N)Cc1ccccc1", "atom": "N", "deprotonation_enthalpy_ev": 15.529}